**Calculated reaction thermochemistry (gas phase, 298.15 K, ±3 kJ/mol)**

{"reaction": "CC(C)(C)c1cccnc1S + ClCl ⇌ CC(C)(CCl)c1cccnc1S + Cl", "type": "chlorination of a saturated carbon", "reaction_enthalpy_kj_per_mol": -119.8}